Computed conformers (isolated molecules, atoms numbered as in the SMILES, hydrogens last, from a machine-learned potential, ±0.1 kcal/mol)

C=C[C@H](N)C[C@H](C=C)OC:

{"conformer": "1", "shape": "C1-C2-C3-N4 -115°; C2-C3-N4-H15 -66°; C2-C3-C5-C6 -62°; C3-C5-C6-C7 -63°; C5-C6-C7-C8 121°", "relative_energy_kcal_per_mol": 0.00}
{"conformer": "2", "shape": "C1-C2-C3-N4 -123°; C2-C3-N4-H15 61°; C2-C3-C5-C6 -172°; C3-C5-C6-C7 60°; C5-C6-C7-C8 -127°; hydrogen bond N4-H···O9 2.19 Å", "relative_energy_kcal_per_mol": 0.20}
{"conformer": "3", "shape": "C1-C2-C3-N4 -124°; C2-C3-N4-H15 54°; C2-C3-C5-C6 176°; C3-C5-C6-C7 -178°; C5-C6-C7-C8 -106°", "relative_energy_kcal_per_mol": 0.33}
{"conformer": "4", "shape": "C1-C2-C3-N4 -112°; C2-C3-N4-H15 -65°; C2-C3-C5-C6 -52°; C3-C5-C6-C7 -158°; C5-C6-C7-C8 123°", "relative_energy_kcal_per_mol": 0.97}
{"conformer": "5", "shape": "C1-C2-C3-N4 -120°; C2-C3-N4-H15 64°; C2-C3-C5-C6 -60°; C3-C5-C6-C7 -56°; C5-C6-C7-C8 -101°", "relative_energy_kcal_per_mol": 1.02}

C=C[C@H](N)C[C@@H](C=C)OC:

{"conformer": "1", "shape": "C1-C2-C3-N4 -126°; C2-C3-N4-H15 -180°; C2-C3-C5-C6 -63°; C3-C5-C6-C7 178°; C5-C6-C7-C8 -119°", "relative_energy_kcal_per_mol": 0.00}
{"conformer": "2", "shape": "C1-C2-C3-N4 8°; C2-C3-N4-H15 -61°; C2-C3-C5-C6 -51°; C3-C5-C6-C7 -174°; C5-C6-C7-C8 -118°", "relative_energy_kcal_per_mol": 0.96}
{"conformer": "3", "shape": "C1-C2-C3-N4 -6°; C2-C3-N4-H15 -59°; C2-C3-C5-C6 -158°; C3-C5-C6-C7 177°; C5-C6-C7-C8 -118°; hydrogen bond N4-H···O9 2.17 Å", "relative_energy_kcal_per_mol": 1.19}
{"conformer": "4", "shape": "C1-C2-C3-N4 121°; C2-C3-N4-H15 -55°; C2-C3-C5-C6 -175°; C3-C5-C6-C7 63°; C5-C6-C7-C8 -117°", "relative_energy_kcal_per_mol": 1.34}
{"conformer": "5", "shape": "C1-C2-C3-N4 -116°; C2-C3-N4-H15 -83°; C2-C3-C5-C6 169°; C3-C5-C6-C7 153°; C5-C6-C7-C8 -123°", "relative_energy_kcal_per_mol": 1.71}